## Conformers (computed, isolated molecules, atoms numbered as in the SMILES, hydrogens last, machine-learned potential, ±0.1 kcal/mol)

### CSc1ccc(/N=C\c2cc(CC(=O)c3nnn[nH]3)cnn2)nn1

| conformer | shape | ΔE (kcal/mol) |
| --- | --- | --- |
| 1 | C1-S2-C3-C4 158°; C5-C6-N7-C8 127°; N7-C8-C9-C10 -33°; C10-C11-C12-C13 49°; C11-C12-C13-O14 -90° | 0.00 |
| 2 | C1-S2-C3-C4 171°; C5-C6-N7-C8 92°; N7-C8-C9-C10 34°; C10-C11-C12-C13 -56°; C11-C12-C13-O14 -15° | 1.18 |
| 3 | C1-S2-C3-C4 -180°; C5-C6-N7-C8 -120°; N7-C8-C9-C10 19°; C10-C11-C12-C13 31°; C11-C12-C13-O14 36° | 4.26 |

### CSc1ccc(/N=N/[C@@H]2CN[C@@H]3CCCOC[C@@H]23)cc1

| conformer | shape | ΔE (kcal/mol) |
| --- | --- | --- |
| 1 | C1-S2-C3-C4 1°; C5-C6-N7-N8 180°; N7-N8-C9-C10 -130° | 0.00 |
| 2 | C1-S2-C3-C4 2°; C5-C6-N7-N8 -4°; N7-N8-C9-C10 -132° | 0.24 |
| 3 | C1-S2-C3-C4 -179°; C5-C6-N7-N8 172°; N7-N8-C9-C10 -133° | 0.26 |
| 4 | C1-S2-C3-C4 180°; C5-C6-N7-N8 0°; N7-N8-C9-C10 80° | 0.68 |
| 5 | C1-S2-C3-C4 179°; C5-C6-N7-N8 -176°; N7-N8-C9-C10 -131° | 1.13 |

### CSc1ccc(/N=N/[C@@H]2CN[C@H]3CCCOC[C@@H]32)cc1

| conformer | shape | ΔE (kcal/mol) |
| --- | --- | --- |
| 1 | C1-S2-C3-C4 0°; C5-C6-N7-N8 -175°; N7-N8-C9-C10 -117° | 0.00 |
| 2 | C1-S2-C3-C4 -180°; C5-C6-N7-N8 0°; N7-N8-C9-C10 -120° | 0.08 |
| 3 | C1-S2-C3-C4 -178°; C5-C6-N7-N8 -174°; N7-N8-C9-C10 -117° | 0.29 |
| 4 | C1-S2-C3-C4 -180°; C5-C6-N7-N8 6°; N7-N8-C9-C10 -118° | 0.77 |

### CSc1ccc(/N=N/[C@@H]2CN[C@H]3CCCOC[C@H]32)cc1

| conformer | shape | ΔE (kcal/mol) |
| --- | --- | --- |
| 1 | C1-S2-C3-C4 0°; C5-C6-N7-N8 -173°; N7-N8-C9-C10 -116° | 0.00 |
| 2 | C1-S2-C3-C4 179°; C5-C6-N7-N8 177°; N7-N8-C9-C10 -140° | 0.03 |
| 3 | C1-S2-C3-C4 -1°; C5-C6-N7-N8 7°; N7-N8-C9-C10 -133° | 0.05 |
| 4 | C1-S2-C3-C4 2°; C5-C6-N7-N8 180°; N7-N8-C9-C10 -127° | 1.02 |

### CSc1ccc(/N=N/c2cc(S(N)(=O)=O)c([Si](C)(C)C)cn2)o1

| conformer | shape | ΔE (kcal/mol) |
| --- | --- | --- |
| 1 | C1-S2-C3-C4 -175°; C5-C6-N7-N8 179°; N7-N8-C9-C10 -4°; C10-C11-S12-N13 99°; C11-S12-N13-H30 110° | 0.00 |
| 2 | C1-S2-C3-C4 -1°; C5-C6-N7-N8 -1°; N7-N8-C9-C10 -6°; C10-C11-S12-N13 21°; C11-S12-N13-H30 -121° | 1.19 |
| 3 | C1-S2-C3-C4 0°; C5-C6-N7-N8 179°; N7-N8-C9-C10 -10°; C10-C11-S12-N13 19°; C11-S12-N13-H30 -122° | 1.32 |
| 4 | C1-S2-C3-C4 140°; C5-C6-N7-N8 -177°; N7-N8-C9-C10 170°; C10-C11-S12-N13 -20°; C11-S12-N13-H30 -108° | 1.74 |
| 5 | C1-S2-C3-C4 0°; C5-C6-N7-N8 178°; N7-N8-C9-C10 159°; C10-C11-S12-N13 -21°; C11-S12-N13-H30 -108° | 2.07 |

### CSc1ccc(/N=N\c2cc(S(N)(=O)=O)c([Si](C)(C)C)cn2)o1

| conformer | shape | ΔE (kcal/mol) |
| --- | --- | --- |
| 1 | C1-S2-C3-C4 136°; C5-C6-N7-N8 175°; N7-N8-C9-C10 111°; C10-C11-S12-N13 102°; C11-S12-N13-H30 108° | 0.00 |
| 2 | C1-S2-C3-C4 -155°; C5-C6-N7-N8 168°; N7-N8-C9-C10 120°; C10-C11-S12-N13 22°; C11-S12-N13-H30 -122° | 0.70 |
| 3 | C1-S2-C3-C4 143°; C5-C6-N7-N8 -180°; N7-N8-C9-C10 106°; C10-C11-S12-N13 132°; C11-S12-N13-H30 136° | 2.76 |
| 4 | C1-S2-C3-C4 -1°; C5-C6-N7-N8 171°; N7-N8-C9-C10 120°; C10-C11-S12-N13 22°; C11-S12-N13-H30 107° | 2.89 |
| 5 | C1-S2-C3-C4 139°; C5-C6-N7-N8 13°; N7-N8-C9-C10 88°; C10-C11-S12-N13 -18°; C11-S12-N13-H30 -109° | 4.28 |